Reaction thermochemistry, computed (gas phase, 298.15 K, ±0.6 kcal/mol)

reaction	reaction enthalpy (kcal/mol)
CP(C)CS(=O)CCl + hydrogen chloride (Cl) ⇌ CP(C)CS(C)=O + chlorine (ClCl)	24.9
CP(CCl)CS(C)=O + hydrogen chloride (Cl) ⇌ CP(C)CS(C)=O + chlorine (ClCl)	27.3
OB(O)C1NC(Cl)C1Cl + hydrogen chloride (Cl) ⇌ OB(O)C1CC(Cl)N1 + chlorine (ClCl)	25.7
OB(O)C1C=CN1 + hydrogen chloride (Cl) ⇌ OB(O)C1CC(Cl)N1	-23.7
OB(O)C1CC(O)N1 + hydrogen chloride (Cl) ⇌ OB(O)C1CC(Cl)N1 + water (O)	-1.3
OB(O)C1(Cl)CC(Cl)N1 + hydrogen chloride (Cl) ⇌ OB(O)C1CC(Cl)N1 + chlorine (ClCl)	33.5
N#CC(O)CCc1ccc(Cl)cc1 ⇌ O=CCCc1ccc(Cl)cc1 + hydrogen cyanide (C#N)	13.8
O=CCC(Cl)c1ccc(Cl)cc1 + hydrogen chloride (Cl) ⇌ O=CCCc1ccc(Cl)cc1 + chlorine (ClCl)	28.6
COC(O)CCc1ccc(Cl)cc1 ⇌ O=CCCc1ccc(Cl)cc1 + methanol (CO)	12.5
CN=CCCc1ccc(Cl)cc1 + water (O) ⇌ O=CCCc1ccc(Cl)cc1 + methylamine (CN)	5.0
O=C(CO)CC1CC1 + nitrogen (N#N) ⇌ [N-]=[N+]=CC(=O)CC1CC1 + water (O)	51.6
CC=[N+]=[N-] + O=CCC1CC1 ⇌ [N-]=[N+]=CC(=O)CC1CC1 + methane (C)	-17.1
[N-]=[N+]=CC(O)CC1CC1 ⇌ [N-]=[N+]=CC(=O)CC1CC1 + hydrogen ([H][H])	7.5
COC(O)(C=[N+]=[N-])CC1CC1 ⇌ [N-]=[N+]=CC(=O)CC1CC1 + methanol (CO)	2.3